## Reaction enthalpies from bond strengths (computed, gas phase, 298.15 K, bond dissociation enthalpies in kJ/mol, machine-learned potential, ±2 kJ/mol)

O=[N+]([O-])C1(F)CCNS1 + chlorine (ClCl) → O=[N+]([O-])C1(F)CC(Cl)NS1 + hydrogen chloride (Cl): ΔH -118.1 kJ/mol
  broken: C-H in O=[N+]([O-])C1(F)CCNS1 411.4, Cl-Cl in chlorine (ClCl) 242.0
  formed: C-Cl in O=[N+]([O-])C1(F)CC(Cl)NS1 340.4, H-Cl in hydrogen chloride (Cl) 431.1